# Geometry, calculated (gas phase, Å, at the energy minimum)

## CSc1cccc(/C=C\c2ccc(C)cc2)c1, C16H16S

33
CSc1cccc(/C=C\c2ccc(C)cc2)c1
C 0.4933 -0.9012 2.6696
S 1.4632 0.5611 3.0573
C 0.9004 1.7220 1.8624
C 1.5542 2.9602 1.8255
C 1.1555 3.9232 0.9130
C 0.1224 3.6634 0.0159
C -0.5181 2.4253 0.0253
C -1.6057 2.1587 -0.9305
C -1.9207 0.9874 -1.5079
C -1.1829 -0.2855 -1.4028
C 0.2077 -0.3417 -1.5405
C 0.8836 -1.5472 -1.4244
C 0.1994 -2.7382 -1.1691
C 0.9389 -4.0418 -1.0640
C -1.1872 -2.6836 -1.0495
C -1.8704 -1.4781 -1.1760
C -0.1379 1.4691 0.9748
H -0.5658 -0.7378 2.8570
H 0.6484 -1.2170 1.6392
H 0.8553 -1.6758 3.3415
H 2.3635 3.1611 2.5152
H 1.6547 4.8820 0.8968
H -0.1804 4.4178 -0.6980
H -2.2228 3.0148 -1.1787
H -2.8098 0.9648 -2.1281
H 0.7580 0.5693 -1.7319
H 1.9608 -1.5661 -1.5341
H 0.3438 -4.7896 -0.5435
H 1.1755 -4.4347 -2.0538
H 1.8787 -3.9180 -0.5277
H -1.7411 -3.5933 -0.8558
H -2.9484 -1.4597 -1.0788
H -0.6661 0.5293 1.0017

Rotational constants (GHz): 0.599, 0.323, 0.239

## C[Si](C)(C)/C=C/c1cccc(C2CC2)c1, C14H20Si

35
C[Si](C)(C)/C=C/c1cccc(C2CC2)c1
C 1.6190 -3.5612 0.8711
Si 0.2083 -3.0387 1.9778
C -1.1603 -4.3100 1.9104
C 0.8052 -2.8788 3.7418
C -0.4528 -1.3962 1.4078
C 0.0225 -0.7244 0.3452
C -0.4446 0.5730 -0.1653
C -1.6071 1.1967 0.2955
C -1.9863 2.4271 -0.2209
C -1.2202 3.0549 -1.1975
C -0.0568 2.4523 -1.6776
C 0.7911 3.0851 -2.7170
C 0.9606 4.5832 -2.7565
C 0.1668 3.8973 -3.8242
C 0.3076 1.2129 -1.1534
H 2.4408 -2.8448 0.9096
H 2.0090 -4.5298 1.1878
H 1.3008 -3.6557 -0.1679
H -0.8049 -5.2838 2.2515
H -1.5398 -4.4260 0.8947
H -1.9970 -4.0201 2.5480
H 1.1816 -3.8314 4.1180
H 1.6069 -2.1438 3.8196
H -0.0047 -2.5587 4.3992
H -1.2700 -0.9428 1.9660
H 0.8512 -1.1499 -0.2150
H -2.2183 0.7195 1.0484
H -2.8893 2.9027 0.1363
H -1.5381 4.0146 -1.5842
H 1.6605 2.5043 -2.9923
H 0.4239 5.1508 -2.0106
H 1.9333 4.9721 -3.0153
H 0.6012 3.8172 -4.8087
H -0.9081 4.0007 -3.8046
H 1.2081 0.7316 -1.5178

Rotational constants (GHz): 1.371, 0.186, 0.175

## C[Si](C)(C)/C=C\c1cccc(C2CC2)c1, C14H20Si

35
C[Si](C)(C)/C=C\c1cccc(C2CC2)c1
C 1.6972 1.4080 -0.1287
Si 0.6713 1.4180 -1.6900
C 0.9111 -0.1704 -2.6533
C 1.2532 2.8324 -2.7671
C -1.1393 1.7777 -1.3731
C -1.9370 1.5158 -0.3223
C -1.6173 0.6748 0.8430
C -2.0403 1.0646 2.1177
C -1.7361 0.2817 3.2217
C -1.0296 -0.9066 3.0650
C -0.6241 -1.3322 1.8002
C 0.1081 -2.6141 1.6555
C -0.0427 -3.4562 0.4141
C 1.2462 -2.7398 0.6711
C -0.9294 -0.5291 0.7005
H 1.4952 0.5529 0.5136
H 1.5086 2.3101 0.4551
H 2.7572 1.3949 -0.3907
H 0.3538 -0.1397 -3.5907
H 1.9671 -0.2998 -2.8997
H 0.5897 -1.0573 -2.1064
H 2.2986 2.7065 -3.0530
H 1.1618 3.7847 -2.2425
H 0.6624 2.8981 -3.6821
H -1.5978 2.4046 -2.1370
H -2.9267 1.9644 -0.2952
H -2.5953 1.9858 2.2368
H -2.0542 0.5912 4.2076
H -0.8041 -1.5188 3.9284
H 0.2275 -3.1602 2.5809
H -0.6901 -3.0742 -0.3616
H -0.0643 -4.5277 0.5390
H 2.1043 -3.3228 0.9683
H 1.4696 -1.8694 0.0712
H -0.6546 -0.8479 -0.2967

Rotational constants (GHz): 0.732, 0.396, 0.298